Acidities, calculated (isolated molecules, 298.15 K, ±0.5 kcal/mol):

CSCC(=O)CCl

{"ion_formed": "CS[CH-]C(=O)CCl", "atom": "C", "deprotonation_enthalpy_kcal_per_mol": 348.0}
{"ion_formed": "CSCC(=O)[CH-]Cl", "atom": "C", "deprotonation_enthalpy_kcal_per_mol": 351.9}

C=CCC(C#N)CCC

{"ion_formed": "C=CC[C-](C#N)CCC", "atom": "C", "deprotonation_enthalpy_kcal_per_mol": 372.1}